Computed bonds broken and formed (gas phase, 298.15 K, bond dissociation enthalpies in kcal/mol, ±0.5 kcal/mol):

C#Cc1csc(C#C)n1 + ClCl → C#CCl + C#Cc1nc(Cl)cs1
Broken: C-C in C#Cc1csc(C#C)n1 140.0, Cl-Cl in ClCl 57.8
Formed: C-Cl in C#CCl 109.6, C-Cl in C#Cc1nc(Cl)cs1 96.6
ΔH = 197.8 - 206.2 = -8.4 kcal/mol

C#Cc1csc(C#N)n1 + C → C#CC + N#Cc1nccs1
Broken: C-C in C#Cc1csc(C#N)n1 140.2, C-H in C 104.7
Formed: C-C in C#CC 126.2, C-H in N#Cc1nccs1 115.3
ΔH = 244.9 - 241.5 = 3.4 kcal/mol

C#Cc1csc(C(=O)OC)n1 + Br → CBr + C#Cc1csc(C(=O)O)n1
Broken: C-O in C#Cc1csc(C(=O)OC)n1 89.8, Br-H in Br 87.2
Formed: C-Br in CBr 70.2, O-H in C#Cc1csc(C(=O)O)n1 113.1
ΔH = 177.0 - 183.3 = -6.3 kcal/mol

C#Cc1csc(C(C)(C)C)n1 + OO → CC(C)(C)c1nc(O)cs1 + C#CO
Broken: C-C in C#Cc1csc(C(C)(C)C)n1 139.8, O-O in OO 50.1
Formed: C-O in CC(C)(C)c1nc(O)cs1 114.5, C-O in C#CO 122.4
ΔH = 189.9 - 236.9 = -47.0 kcal/mol